**Computed reaction enthalpies from bond strengths (gas phase, 298.15 K, bond dissociation enthalpies in kJ/mol, from a machine-learned potential, ±2 kJ/mol)**

C=CC1CCN(c2ccccc2)CC1 + N → NC1CCN(c2ccccc2)CC1 + C=C
Broken: C-C in C=CC1CCN(c2ccccc2)CC1 419.5, N-H in N 448.6
Formed: C-N in NC1CCN(c2ccccc2)CC1 363.3, C-H in C=C 462.1
ΔH = 868.1 - 825.4 = 42.7 kJ/mol

C=CN1CCC(C(C)=O)CC1 + Br → CC(=O)C1CCN(Br)CC1 + C=C
Broken: N-C in C=CN1CCC(C(C)=O)CC1 407.3, Br-H in Br 364.7
Formed: N-Br in CC(=O)C1CCN(Br)CC1 205.4, C-H in C=C 462.1
ΔH = 772.0 - 667.5 = 104.5 kJ/mol

C=CN1CCC(C(N)=O)CC1 + OO → NO + C=CN1CCC(C(=O)O)CC1
Broken: N-C in C=CN1CCC(C(N)=O)CC1 411.8, O-O in OO 209.5
Formed: N-O in NO 265.9, C-O in C=CN1CCC(C(=O)O)CC1 457.4
ΔH = 621.3 - 723.3 = -102.0 kJ/mol